## Conformers of CS[C@H]1C[C@H]1/C=C/Oc1ccccc1, calculated (isolated molecules, atoms numbered as in the SMILES, hydrogens last, ±0.1 kcal/mol)

| conformer | shape | relative energy (kcal/mol) |
| --- | --- | --- |
| 1 | C1-S2-C3-C4 -146°; C4-C5-C6-C7 -144°; C6-C7-O8-C9 -142°; C7-O8-C9-C10 -159° | 0.00 |
| 2 | C1-S2-C3-C4 -145°; C4-C5-C6-C7 -142°; C6-C7-O8-C9 8°; C7-O8-C9-C10 -103° | 0.50 |
| 3 | C1-S2-C3-C4 -148°; C4-C5-C6-C7 -23°; C6-C7-O8-C9 -18°; C7-O8-C9-C10 -63° | 1.21 |
| 4 | C1-S2-C3-C4 -145°; C4-C5-C6-C7 -12°; C6-C7-O8-C9 144°; C7-O8-C9-C10 -27° | 1.34 |
| 5 | C1-S2-C3-C4 75°; C4-C5-C6-C7 -30°; C6-C7-O8-C9 -12°; C7-O8-C9-C10 -62° | 2.16 |